Enthalpies of isomers of C13H20N4 (computed, gas phase, 298.15 K, machine-learned potential, ±1.1 kJ/mol)

isomer: ΔH relative to the lowest isomer listed (kJ/mol)
CNc1ccnc(/N=C\[C@]2(C)CN[C@H](C)C2)c1: 17.9
CNc1ccnc(/N=C\[C@]2(C)CN[C@@H](C)C2)c1: 20.4
CNc1ccnc(/N=C/[C@]2(C)CN[C@H](C)C2)c1: 0.0
CNc1ccnc(/N=C/[C@]2(C)CN[C@@H](C)C2)c1: 0.4